Calculated electron affinities of radicals (isolated molecules, 298.15 K, machine-learned potential, ±0.4 kcal/mol):

radical: anion | electron affinity (kcal/mol)
[O]c1cc(F)[nH]n1: [O-]c1cc(F)[nH]n1 | 51.9
C=C(C)[CH]C(=O)Cl: C=C(C)[CH-]C(=O)Cl | 57.0
OC1=N[N]C(F)=C1: Oc1cc(F)[n-]n1 | 65.7